Distorted molecules, calculated positions (nm), displacements from the relaxed shape (nm), forces (kJ/mol/nm, ±9) and work on the way back, half of force times distance (kJ/mol). Atoms in the order of the SMILES, hydrogens last

C=CO[C@@H](/C=C/P(C)C)SC

atom x y z dx dy dz Fx Fy Fz work
C1 0.1457 -0.2573 -0.2774 0.0000 0.0000 0.0000 9 -45 -13 0.0
C2 0.1444 -0.1254 -0.2622 0.0000 0.0000 0.0000 -36 -19 11 0.0
O3 0.0759 -0.0666 -0.1598 0.0000 0.0000 0.0000 376 154 106 0.0
C4 0.0809 0.0742 -0.1572 0.0000 0.0000 0.0000 -550 441 -1296 0.0
C5 -0.0169 0.1253 -0.0567 0.0000 0.0000 0.0000 274 84 106 0.0
C6 -0.0845 0.0496 0.0301 0.0000 0.0000 0.0000 4 -19 -44 0.0
P7 -0.1977 0.1232 0.1513 0.0000 0.0000 0.0000 -19 0 -42 0.0
C8 -0.1332 0.0415 0.3030 0.0000 0.0000 0.0000 18 -13 14 0.0
C9 -0.3437 0.0151 0.1227 0.0000 0.0000 0.0000 -15 15 15 0.0
S10 0.2429 0.1534 -0.1546 -0.0052 0.0148 -0.0324 598 -1797 3895 78.0
C11 0.2736 0.0639 0.0397 0.0000 0.0000 0.0000 587 929 -1300 0.0
H12 0.2002 -0.3003 -0.3599 0.0000 0.0000 0.0000 -16 12 15 0.0
H13 0.0933 -0.3225 -0.2091 0.0000 0.0000 0.0000 4 0 6 0.0
H14 0.1971 -0.0579 -0.3282 0.0000 0.0000 0.0000 5 2 -11 0.0
H15 0.0578 0.1151 -0.2560 0.0000 0.0000 0.0000 -915 -280 -209 0.0
H16 -0.0279 0.2331 -0.0554 0.0000 0.0000 0.0000 2 -4 -8 0.0
H17 -0.0716 -0.0582 0.0276 0.0000 0.0000 0.0000 10 6 14 0.0
H18 -0.0367 0.0846 0.3295 0.0000 0.0000 0.0000 -15 -6 -2 0.0
H19 -0.1216 -0.0662 0.2893 0.0000 0.0000 0.0000 -2 12 2 0.0
H20 -0.2022 0.0594 0.3854 0.0000 0.0000 0.0000 8 -1 -11 0.0
H21 -0.3166 -0.0906 0.1233 0.0000 0.0000 0.0000 -1 -4 -3 0.0
H22 -0.3889 0.0397 0.0267 0.0000 0.0000 0.0000 6 -3 5 0.0
H23 -0.4176 0.0331 0.2007 0.0000 0.0000 0.0000 8 -4 -5 0.0
H24 0.2621 -0.0440 0.0333 0.0000 0.0000 0.0000 -144 161 -543 0.0
H25 0.3757 0.0876 0.0686 0.0000 0.0000 0.0000 -30 116 -232 0.0
H26 0.2045 0.1048 0.1130 0.0000 0.0000 0.0000 -160 267 -472 0.0

Sum of the work: 78.0 kJ/mol. Energy above the relaxed shape: 98.5 kJ/mol

NCc1ccc(-c2ccc(F)cc2)o1

atom x y z dx dy dz Fx Fy Fz work
N1 0.2894 0.0667 0.2872 0.0045 -0.0007 0.0038 48 1576 -2295 4.8
C2 0.1716 0.1564 0.2685 0.0012 -0.0010 -0.0011 -694 -1345 1829 0.7
C3 0.0462 0.0912 0.2050 -0.0038 -0.0068 -0.0006 1963 1908 1475 10.7
C4 -0.0795 0.0674 0.2546 -0.0054 0.0015 0.0043 2232 -332 -2005 10.6
C5 -0.1442 0.0085 0.1493 -0.0007 0.0010 0.0096 795 -951 -4634 23.0
C6 -0.0560 0.0052 0.0336 0.0004 -0.0026 -0.0014 -2254 -25 1312 1.3
C7 -0.0684 -0.0360 -0.1098 -0.0025 0.0012 -0.0067 1316 119 1329 6.0
C8 0.0444 -0.0182 -0.1973 0.0044 -0.0002 -0.0051 -3986 -1197 895 10.9
C9 0.0334 -0.0646 -0.3252 0.0025 -0.0034 -0.0013 162 -11 -1084 -0.9
C10 -0.0833 -0.1228 -0.3695 0.0019 0.0009 -0.0042 -1148 -1013 612 2.8
F11 -0.0941 -0.1726 -0.4955 0.0007 -0.0067 -0.0031 212 499 574 2.5
C12 -0.1908 -0.1459 -0.2808 0.0014 -0.0017 -0.0009 -28 51 -1349 -0.5
C13 -0.1835 -0.1044 -0.1511 -0.0017 -0.0036 -0.0024 1529 1051 139 3.4
O14 0.0589 0.0604 0.0742 -0.0032 -0.0028 0.0000 587 21 266 1.0
H15 0.3115 0.0321 0.1925 -0.0020 -0.0026 0.0005 144 214 641 0.3
H16 0.2606 -0.0124 0.3344 0.0032 0.0024 -0.0012 -668 -1907 1332 4.2
H17 0.1462 0.1937 0.3728 0.0044 0.0008 0.0043 -7 -331 -1333 3.0
H18 0.2112 0.2374 0.2133 0.0083 -0.0069 0.0008 -140 932 -728 4.1
H19 -0.1139 0.0793 0.3494 -0.0023 -0.0030 -0.0004 -663 463 2290 0.4
H20 -0.2404 -0.0295 0.1361 0.0042 -0.0003 -0.0024 -1397 -361 405 3.4
H21 0.1264 0.0302 -0.1623 -0.0035 -0.0010 -0.0042 2244 1175 810 6.2
H22 0.1150 -0.0527 -0.3927 0.0030 -0.0056 0.0011 364 -1 -425 -0.3
H23 -0.2835 -0.1888 -0.3150 -0.0024 0.0048 0.0013 79 -289 -328 1.0
H24 -0.2612 -0.1175 -0.0802 0.0033 -0.0007 0.0008 -691 -248 269 0.9

Sum of the work: 99.4 kJ/mol. Energy above the relaxed shape: 100.2 kJ/mol

FC/C=C/C=C/c1ccc(C(F)(F)F)cc1

atom x y z dx dy dz Fx Fy Fz work
F1 0.2733 0.4961 0.0672 0.0010 -0.0121 -0.0017 -2006 199 -557 1.7
C2 0.1421 0.5228 -0.0063 -0.0130 -0.0104 -0.0064 6253 8954 2777 96.1
C3 0.0750 0.4132 -0.0261 -0.0022 0.0052 -0.0048 -3591 -8608 -217 17.9
C4 0.1127 0.2944 0.0293 -0.0029 0.0072 0.0077 -415 -1762 -1007 9.6
C5 0.0317 0.1623 0.0008 -0.0068 -0.0045 0.0017 4206 1272 2893 14.7
C6 0.0776 0.0429 0.0533 -0.0014 -0.0027 0.0124 2494 2723 -244 6.9
C7 0.0175 -0.0810 0.0274 0.0087 0.0002 0.0060 -4229 -1645 -2033 24.7
C8 0.0753 -0.2056 0.0579 0.0005 -0.0054 0.0041 5263 8323 1738 17.6
C9 0.0206 -0.3119 0.0340 0.0066 0.0116 -0.0015 -5503 -13129 -718 93.8
C10 -0.1190 -0.3300 -0.0216 -0.0040 -0.0006 -0.0059 7438 5348 3011 25.4
C11 -0.1783 -0.4438 -0.0347 0.0031 0.0189 -0.0028 -2976 -11700 1669 117.5
F12 -0.2767 -0.4567 -0.1141 0.0095 0.0008 0.0005 -3085 1450 -1757 14.5
F13 -0.0994 -0.5414 -0.0758 -0.0026 0.0131 0.0046 2606 -901 -815 11.2
F14 -0.2273 -0.5159 0.0850 -0.0008 -0.0056 -0.0002 324 2235 -359 6.4
C15 -0.1813 -0.2218 -0.0515 0.0017 -0.0096 -0.0041 -2695 7317 -1022 35.3
C16 -0.1154 -0.0934 -0.0336 0.0061 -0.0039 -0.0046 839 2051 1458 4.8
H17 0.0868 0.5987 0.0634 -0.0108 -0.0070 0.0055 942 -1062 -1185 4.6
H18 0.1945 0.5818 -0.0873 0.0125 0.0027 0.0080 -1414 -658 210 8.9
H19 -0.0228 0.4059 -0.0701 -0.0069 -0.0139 0.0056 -174 749 -476 5.9
H20 0.2121 0.2905 0.0814 0.0032 0.0128 0.0057 -1278 -312 -447 5.3
H21 -0.0523 0.1703 -0.0585 0.0024 -0.0074 -0.0034 -1630 166 -1016 0.8
H22 0.1871 0.0441 0.0993 0.0130 0.0053 0.0065 -2509 -62 -636 18.5
H23 0.1759 -0.1987 0.0983 0.0004 -0.0030 0.0051 -91 -325 226 -1.0
H24 0.0625 -0.4197 0.0764 -0.0043 -0.0052 0.0165 -682 2886 -1379 17.4
H25 -0.2887 -0.2065 -0.0805 -0.0052 0.0107 0.0060 1166 -923 53 7.8
H26 -0.1705 0.0106 -0.0432 0.0055 0.0099 0.0102 745 -2585 -167 11.6

Sum of the work: 578.0 kJ/mol. Energy above the relaxed shape: 545.8 kJ/mol

COCC(C)(OC)OC

atom x y z dx dy dz Fx Fy Fz work
C1 -0.0351 0.0122 0.3256 0.0138 -0.0026 0.0105 -13379 -4987 -4384 108.8
O2 -0.0836 0.0281 0.1873 -0.0134 -0.0114 0.0091 3273 514 -2373 35.7
C3 0.0347 -0.0123 0.0935 -0.0056 -0.0118 -0.0077 1662 3716 5186 46.5
C4 0.0102 0.0216 -0.0492 -0.0022 -0.0066 -0.0034 -167 -1580 1205 -3.3
C5 -0.0020 0.1616 -0.0721 0.0001 -0.0151 -0.0003 45 6828 1536 51.8
O6 0.1228 -0.0255 -0.1144 -0.0017 0.0036 -0.0044 1137 -2118 490 5.9
C7 0.1283 -0.0187 -0.2535 -0.0002 -0.0072 -0.0030 3280 3950 208 14.9
O8 -0.1125 -0.0358 -0.0794 -0.0051 -0.0064 0.0119 -286 2165 -2339 20.1
C9 -0.1268 -0.1697 -0.0562 -0.0036 -0.0025 0.0061 3988 -889 -2710 14.3
H10 -0.1392 0.0636 0.3614 -0.0023 0.0141 -0.0070 2428 -1386 561 14.5
H11 -0.0528 -0.0975 0.3283 -0.0179 -0.0055 -0.0058 1334 665 1497 18.1
H12 0.0323 0.0653 0.3558 -0.0068 -0.0033 0.0040 7987 4995 2825 29.7
H13 0.1366 0.0519 0.1411 0.0061 -0.0025 0.0108 -2688 -1511 -1594 14.9
H14 0.0525 -0.1091 0.1316 -0.0084 -0.0018 0.0174 376 -1487 -828 7.4
H15 -0.0315 0.1939 -0.1710 0.0022 -0.0005 0.0032 -269 -509 -319 0.7
H16 0.0938 0.2286 -0.0533 0.0011 0.0017 0.0002 -1251 -1955 -324 2.4
H17 -0.0724 0.2207 0.0005 0.0053 0.0041 0.0053 768 -1649 -1189 4.5
H18 0.0338 -0.0320 -0.2884 -0.0004 0.0089 0.0081 -2243 -901 -1722 10.5
H19 0.2151 -0.0720 -0.2973 0.0069 0.0036 -0.0104 -1039 -496 606 7.6
H20 0.1605 0.0923 -0.2782 0.0095 0.0005 -0.0009 -806 -1663 65 4.3
H21 -0.2102 -0.1987 -0.1105 -0.0030 0.0027 0.0116 -1314 -886 -1103 5.6
H22 -0.0244 -0.2223 -0.0970 0.0096 0.0016 -0.0076 -2561 553 1294 16.8
H23 -0.1465 -0.1739 0.0424 -0.0006 0.0087 -0.0009 -276 -1366 3410 7.4

Sum of the work: 439.2 kJ/mol. Energy above the relaxed shape: 443.3 kJ/mol